Conformers (computed, gas phase, atoms numbered as in the SMILES, hydrogens last, ±0.4 kJ/mol)

N#CC/C=C/C=N/S

{"conformer": "1", "shape": "C2-C3-C4-C5 0°; C4-C5-C6-N7 180°; C6-N7-S8-H14 -180°", "energy_above_the_lowest_kj_per_mol": 0.00}
{"conformer": "2", "shape": "C2-C3-C4-C5 122°; C4-C5-C6-N7 180°; C6-N7-S8-H14 179°", "energy_above_the_lowest_kj_per_mol": 2.13}
{"conformer": "3", "shape": "C2-C3-C4-C5 0°; C4-C5-C6-N7 0°; C6-N7-S8-H14 180°", "energy_above_the_lowest_kj_per_mol": 8.23}
{"conformer": "4", "shape": "C2-C3-C4-C5 124°; C4-C5-C6-N7 -7°; C6-N7-S8-H14 179°", "energy_above_the_lowest_kj_per_mol": 13.36}
{"conformer": "5", "shape": "C2-C3-C4-C5 -124°; C4-C5-C6-N7 -3°; C6-N7-S8-H14 178°", "energy_above_the_lowest_kj_per_mol": 13.54}

N#CC/C=C\C=N\S

{"conformer": "1", "shape": "C2-C3-C4-C5 -125°; C4-C5-C6-N7 -179°; C6-N7-S8-H14 -180°", "energy_above_the_lowest_kj_per_mol": 0.00}
{"conformer": "2", "shape": "C2-C3-C4-C5 168°; C4-C5-C6-N7 9°; C6-N7-S8-H14 -177°", "energy_above_the_lowest_kj_per_mol": 1.73}
{"conformer": "3", "shape": "C2-C3-C4-C5 115°; C4-C5-C6-N7 -11°; C6-N7-S8-H14 177°", "energy_above_the_lowest_kj_per_mol": 5.71}

N#CC/C=C/C=N/c1ccccc1

{"conformer": "1", "shape": "C2-C3-C4-C5 0°; C4-C5-C6-N7 -180°; C6-N7-C8-C9 44°", "energy_above_the_lowest_kj_per_mol": 0.00}
{"conformer": "2", "shape": "C2-C3-C4-C5 -1°; C4-C5-C6-N7 4°; C6-N7-C8-C9 42°", "energy_above_the_lowest_kj_per_mol": 6.47}
{"conformer": "3", "shape": "C2-C3-C4-C5 123°; C4-C5-C6-N7 -11°; C6-N7-C8-C9 140°", "energy_above_the_lowest_kj_per_mol": 11.89}

N#CC/C=C/C=N\c1ccccc1

{"conformer": "1", "shape": "C2-C3-C4-C5 0°; C4-C5-C6-N7 -180°; C6-N7-C8-C9 -91°", "energy_above_the_lowest_kj_per_mol": 0.00}
{"conformer": "2", "shape": "C2-C3-C4-C5 124°; C4-C5-C6-N7 180°; C6-N7-C8-C9 94°", "energy_above_the_lowest_kj_per_mol": 2.06}
{"conformer": "3", "shape": "C2-C3-C4-C5 126°; C4-C5-C6-N7 -179°; C6-N7-C8-C9 87°", "energy_above_the_lowest_kj_per_mol": 2.08}
{"conformer": "4", "shape": "C2-C3-C4-C5 0°; C4-C5-C6-N7 28°; C6-N7-C8-C9 72°", "energy_above_the_lowest_kj_per_mol": 11.50}

N#CC/C=C\C=N\c1ccccc1

{"conformer": "1", "shape": "C2-C3-C4-C5 -123°; C4-C5-C6-N7 -179°; C6-N7-C8-C9 -140°", "energy_above_the_lowest_kj_per_mol": 0.00}
{"conformer": "2", "shape": "C2-C3-C4-C5 163°; C4-C5-C6-N7 10°; C6-N7-C8-C9 140°", "energy_above_the_lowest_kj_per_mol": 0.72}
{"conformer": "3", "shape": "C2-C3-C4-C5 77°; C4-C5-C6-N7 -2°; C6-N7-C8-C9 138°", "energy_above_the_lowest_kj_per_mol": 2.41}

N#CC/N=C/C=C/B(O)O

{"conformer": "1", "shape": "C2-C3-N4-C5 123°; N4-C5-C6-C7 -180°; C6-C7-B8-O9 -2°; C7-B8-O9-H16 0°; C7-B8-O10-H17 -180°", "energy_above_the_lowest_kj_per_mol": 0.00}
{"conformer": "2", "shape": "C2-C3-N4-C5 121°; N4-C5-C6-C7 -180°; C6-C7-B8-O9 -179°; C7-B8-O9-H16 0°; C7-B8-O10-H17 -180°", "energy_above_the_lowest_kj_per_mol": 0.36}
{"conformer": "3", "shape": "C2-C3-N4-C5 122°; N4-C5-C6-C7 -179°; C6-C7-B8-O9 179°; C7-B8-O9-H16 180°; C7-B8-O10-H17 180°", "energy_above_the_lowest_kj_per_mol": 8.23}